Bond lengths and angles (computed, gas phase, atoms numbered as in the SMILES, hydrogens last)

**CC(=O)c1cscc1Cl**

bond: length (Å)
- C1-C2: 1.502
- C2=O3: 1.215
- C2-C4: 1.494
- C4:C5: 1.374
- C5:S6: 1.695
- S6:C7: 1.708
- C7:C8: 1.364
- C8-Cl9: 1.724
- C8:C4: 1.433
- C1-H10: 1.089
- C1-H11: 1.085
- C1-H12: 1.089
- C5-H13: 1.077
- C7-H14: 1.076

angle: value (degrees)
- C1-C2-O3: 120.9
- C1-C2-C4: 120.4
- O3-C2-C4: 118.7
- C2-C4-C5: 118.7
- C2-C4-C8: 131.1
- C5-C4-C8: 110.2
- C4-C5-S6: 113.0
- C5-S6-C7: 92.2
- S6-C7-C8: 111.0
- C7-C8-Cl9: 120.4
- C7-C8-C4: 113.6
- Cl9-C8-C4: 126.0

**COC(=O)/C=C\O**

bond: length (Å)
- C1-O2: 1.432
- O2-C3: 1.335
- C3=O4: 1.225
- C3-C5: 1.450
- C5=C6: 1.350
- C6-O7: 1.328
- C1-H8: 1.087
- C1-H9: 1.086
- C1-H10: 1.083
- C5-H11: 1.076
- C6-H12: 1.081
- O7-H13: 0.982

angle: value (degrees)
- C1-O2-C3: 114.8
- O2-C3-O4: 122.4
- O2-C3-C5: 113.5
- O4-C3-C5: 124.2
- C3-C5-C6: 119.5
- C5-C6-O7: 125.3

**C=C[C@H](OC(C)=O)OC(=O)CN**

bond: length (Å)
- C1=C2: 1.330
- C2-C3: 1.488
- C3-O4: 1.412
- O4-C5: 1.361
- C5-C6: 1.496
- C5=O7: 1.200
- C3-O8: 1.430
- O8-C9: 1.351
- C9=O10: 1.202
- C9-C11: 1.514
- C11-N12: 1.444
- C1-H13: 1.080
- C1-H14: 1.081
- C2-H15: 1.082
- C3-H16: 1.086
- C6-H17: 1.084
- C6-H18: 1.088
- C6-H19: 1.088
- C11-H20: 1.090
- C11-H21: 1.090
- N12-H22: 1.011
- N12-H23: 1.011

angle: value (degrees)
- C1-C2-C3: 121.7
- C2-C3-O4: 108.2
- C2-C3-O8: 110.4
- O4-C3-O8: 105.6
- C3-O4-C5: 115.0
- O4-C5-C6: 110.5
- O4-C5-O7: 123.2
- C6-C5-O7: 126.3
- C3-O8-C9: 115.8
- O8-C9-O10: 124.2
- O8-C9-C11: 110.3
- O10-C9-C11: 125.4
- C9-C11-N12: 115.1